Geometry, computed (isolated molecules, Å, at the energy minimum)

**COOC(=O)CB(O)O, C3H7BO5**

16
C3H7BO5
C 0.46 2.94 -0.54
O -0.63 2.05 -0.32
O -0.13 0.72 -0.52
C 0.36 0.18 0.66
O 0.47 0.80 1.67
C 0.68 -1.26 0.41
B -0.61 -2.15 0.13
O -0.59 -3.43 0.57
O -1.69 -1.70 -0.56
H 0.86 2.81 -1.54
H 0.02 3.92 -0.44
H 1.23 2.80 0.21
H 1.23 -1.64 1.27
H 1.31 -1.34 -0.47
H -1.38 -3.91 0.33
H -1.60 -0.79 -0.84

Rotational constants (GHz): 3.745, 0.862, 0.756

**COOC(=O)CC#N, C4H5NO3**

13
C4H5NO3
C -0.47 -1.36 -1.40
O -0.15 -1.21 -0.03
O -1.24 -0.43 0.54
C -0.76 0.66 1.20
O -1.54 1.34 1.79
C 0.74 0.90 1.17
C 1.22 1.17 -0.18
N 1.59 1.39 -1.25
H -0.47 -0.40 -1.91
H 0.32 -1.99 -1.79
H -1.43 -1.86 -1.51
H 1.27 0.04 1.57
H 0.92 1.77 1.80

Rotational constants (GHz): 2.438, 2.121, 1.288

**COOC(=O)CC(=O)OC, C5H8O5**

18
C5H8O5
C 1.48 -2.79 -0.62
O 1.09 -2.84 0.75
O 0.71 -1.50 1.10
C -0.60 -1.27 0.82
O -1.36 -2.05 0.34
C -0.91 0.17 1.18
C -0.51 1.07 0.03
O -0.03 0.71 -1.00
O -0.78 2.35 0.34
C -0.44 3.29 -0.70
H 0.64 -2.55 -1.26
H 2.29 -2.08 -0.76
H 1.83 -3.80 -0.82
H -1.97 0.26 1.35
H -0.37 0.47 2.07
H 0.62 3.22 -0.92
H -0.69 4.26 -0.30
H -1.01 3.08 -1.59

Rotational constants (GHz): 2.972, 0.691, 0.632

**COOC(=O)CC1CCC1, C7H12O3**

22
C7H12O3
C 1.72 3.24 -1.31
O 0.71 3.53 -0.36
O 0.61 2.36 0.49
C -0.32 1.49 0.01
O -0.88 1.60 -1.05
C -0.52 0.39 1.01
C -0.92 -0.91 0.35
C -1.06 -2.17 1.22
C -0.47 -2.99 0.05
C 0.13 -1.67 -0.49
H 1.42 2.42 -1.96
H 2.67 3.03 -0.82
H 1.80 4.16 -1.89
H 0.39 0.27 1.60
H -1.30 0.73 1.70
H -1.82 -0.75 -0.25
H -2.06 -2.43 1.58
H -0.37 -2.14 2.07
H -1.25 -3.36 -0.60
H 0.22 -3.80 0.29
H 0.14 -1.51 -1.56
H 1.13 -1.50 -0.09

Rotational constants (GHz): 3.508, 0.597, 0.572

**COOC(=O)CCN, C4H9NO3**

17
C4H9NO3
C 2.21 -1.28 1.74
O 2.52 -0.16 0.93
O 1.69 -0.25 -0.24
C 0.52 0.42 -0.06
O 0.18 0.93 0.96
C -0.25 0.40 -1.36
C -1.67 0.90 -1.17
N -2.40 0.02 -0.27
H 2.39 -2.21 1.20
H 2.89 -1.20 2.58
H 1.18 -1.22 2.10
H -0.26 -0.62 -1.74
H 0.30 1.01 -2.08
H -1.63 1.94 -0.83
H -2.16 0.89 -2.14
H -3.39 0.23 -0.31
H -2.10 0.20 0.68

Rotational constants (GHz): 4.744, 1.079, 1.002

**COOC(=O)CSC, C4H8O3S**

16
C4H8O3S
C -1.28 2.01 1.47
O -0.01 2.43 0.98
O 0.82 1.25 0.95
C 0.72 0.61 -0.25
O 0.02 0.95 -1.15
C 1.58 -0.62 -0.21
S 0.58 -2.07 0.21
C -0.37 -2.23 -1.31
H -1.18 1.56 2.45
H -1.75 1.32 0.77
H -1.85 2.93 1.53
H 2.35 -0.54 0.56
H 2.05 -0.75 -1.18
H -1.03 -3.08 -1.17
H -0.96 -1.34 -1.50
H 0.29 -2.42 -2.16

Rotational constants (GHz): 3.230, 0.930, 0.920